A relaxed molecule, calculated positions (Å). Atoms in the order of the SMILES, hydrogens last

**C[S@@](=O)/C=C/[C@H](C=O)C(F)F**

atom,x (Å),y (Å),z (Å)
C1,3.049,-1.147,0.664
S2,2.453,-0.204,-0.746
O3,2.154,-1.177,-1.821
C4,0.901,0.252,-0.007
C5,-0.213,-0.181,-0.587
C6,-1.625,0.106,-0.168
C7,-2.427,0.651,-1.341
O8,-3.292,1.480,-1.228
C9,-1.807,0.990,1.045
F10,-1.262,0.392,2.140
F11,-1.167,2.174,0.878
H12,4.035,-1.519,0.401
H13,3.113,-0.494,1.533
H14,2.359,-1.970,0.839
H15,0.949,0.907,0.852
H16,-0.092,-0.820,-1.458
H17,-2.099,-0.855,0.074
H18,-2.176,0.213,-2.322
H19,-2.853,1.200,1.252

Bonds of each atom but hydrogen, with their lengths:
C1: S2 1.798, H12 1.086, H13 1.089, H14 1.088
S2: C1 1.798, O3 1.480, C4 1.778
O3: S2 1.480
C4: S2 1.778, C5 1.328, H15 1.081
C5: C4 1.328, C6 1.501, H16 1.087
C6: C5 1.501, C7 1.522, C9 1.512, H17 1.099
C7: C6 1.522, O8 1.203, H18 1.103
O8: C7 1.203
C9: C6 1.512, F10 1.361, F11 1.356, H19 1.087
F10: C9 1.361
F11: C9 1.356